Computed geometry (gas phase, Å, at the energy minimum):

27
C8H14F2O2Si
C -2.1472 -3.4126 -0.4885
H 3.2726 2.2532 0.5849
C 2.5875 2.0188 -0.2311
H 2.3735 2.9451 -0.7659
H 0.4653 -0.7833 1.7281
O -0.0410 -2.4204 -0.8063
H 1.9284 -1.0372 0.7765
H -0.1150 1.6816 -1.7134
C -1.3559 0.3217 -0.7435
F -3.1751 -3.3394 -1.3659
H 3.0914 1.3410 -0.9196
F -2.6778 -3.4009 0.7599
Si 1.0243 1.2394 0.4110
H 0.6549 2.8156 2.2786
H 0.7190 -1.0001 -1.5704
C -1.2320 -2.1982 -0.6550
H -2.0182 1.1539 -0.5233
O 0.7511 -0.1169 -1.9688
C -1.8936 -0.9033 -0.5514
H -2.9325 -0.9550 -0.2550
H -1.6024 -4.3409 -0.6408
C 1.3844 -0.3102 1.3794
C 0.0501 2.4531 1.4458
H 1.9922 -0.0750 2.2549
H -0.8469 1.9944 1.8640
H -0.2548 3.3219 0.8599
C -0.0023 0.7536 -1.1443
SMILES: C[Si](C)(C)[C@@H](O)/C=C\C(=O)C(F)F

22
C8H9F3O2
C 1.9231 -0.1715 1.8661
C -2.5382 -0.6745 -2.3641
H -0.3894 1.7144 -1.0958
H 3.0078 -0.0671 1.7783
C -0.5786 0.9055 -1.7837
C -0.1469 -0.4778 -1.4018
H 1.7277 1.0169 4.8109
H -0.5406 1.1640 -2.8304
H 0.1198 -1.1230 -2.2288
C 1.2437 0.1413 0.5737
C 0.5546 -0.7570 -0.1277
O 2.0406 0.3808 4.1553
H -2.0579 0.0223 -0.3840
F -1.9572 -0.8371 -3.5611
H 1.3299 1.1594 0.2154
F -2.9970 -1.8756 -1.9841
H 1.7382 -1.1991 2.1786
C -1.6058 -0.1018 -1.3569
H 0.4780 -1.7744 0.2434
O 0.7661 1.6993 2.8681
C 1.4920 0.7477 2.9791
F -3.6099 0.1074 -2.5505
SMILES: O=C(O)C/C=C/[C@@H]1C[C@H]1C(F)(F)F

22
C8H9F3O2
H -1.2286 -0.3574 -2.5086
H 1.0151 2.7199 1.5725
C -1.0378 -1.7985 -0.8325
C -0.4713 -0.4607 -0.4302
O -1.8698 1.4642 2.0620
H -2.1046 -1.9426 -0.7741
O -0.2353 1.8312 3.5492
C 0.7876 -0.3948 0.3393
F 0.4072 -1.8285 -3.8033
C -0.7173 1.7213 2.2957
H -0.4354 -2.6645 -0.6023
H -0.9741 1.6432 4.1421
H -0.1266 2.1880 0.3288
C 1.1549 0.6370 1.1043
F 1.4256 -0.1278 -2.9673
C 0.7179 -1.2196 -2.6499
H -1.2066 0.2889 -0.1766
H 2.0724 0.5640 1.6717
C -0.5146 -0.8762 -1.8865
F 1.5410 -2.0421 -1.9861
C 0.3594 1.9106 1.2602
H 1.4410 -1.2556 0.2916
SMILES: O=C(O)C/C=C\[C@@H]1C[C@@H]1C(F)(F)F

22
C8H9F3O2
H -1.5083 -2.5059 0.4015
C 0.1851 -1.4152 -0.5326
F 2.1576 -1.8342 1.4686
H 1.1917 -1.6774 -0.8343
H 1.0033 1.1188 -0.6412
C -0.4400 -2.3611 0.4533
C 0.1460 1.5717 -1.1415
F 0.9395 -1.0562 3.0666
H -0.4989 3.9171 0.9116
H -1.3784 0.9018 -2.5849
C -0.6971 0.5408 -1.8248
F 1.8280 0.2898 1.6418
C 0.0265 -1.0114 0.9092
H 0.5450 2.2884 -1.8581
H 0.1369 -3.2200 0.7584
H -1.3032 -1.4239 -2.1483
C -0.5988 2.3390 -0.0769
O -0.0018 3.5173 0.1866
C -0.6650 -0.7678 -1.5680
H -0.7212 -0.2646 1.1352
O -1.5808 1.9633 0.5078
C 1.2339 -0.9105 1.7699
SMILES: O=C(O)C/C=C\[C@@H]1C[C@H]1C(F)(F)F